Conformers (computed, gas phase, atoms numbered as in the SMILES, hydrogens last, ±0.4 kJ/mol)

**CP(C)[C@](O)(Cc1ccc([N+](=O)[O-])c(C#N)c1)C[C@@H]1CS[C@@H](Cl)C1**

conformer	shape	energy above the lowest (kJ/mol)
1	C1-P2-C4-O5 -50°; P2-C4-O5-H31 76°; P2-C4-C6-C7 -166°; C4-C6-C7-C8 110°; C9-C10-N11-O12 12°	0.00
2	C1-P2-C4-O5 -73°; P2-C4-O5-H31 -44°; P2-C4-C6-C7 54°; C4-C6-C7-C8 -101°; C9-C10-N11-O12 176°	8.21
3	C1-P2-C4-O5 153°; P2-C4-O5-H31 67°; P2-C4-C6-C7 -178°; C4-C6-C7-C8 -75°; C9-C10-N11-O12 -166°	9.59
4	C1-P2-C4-O5 45°; P2-C4-O5-H31 71°; P2-C4-C6-C7 -172°; C4-C6-C7-C8 -65°; C9-C10-N11-O12 -10°	10.02
5	C1-P2-C4-O5 72°; P2-C4-O5-H31 170°; P2-C4-C6-C7 175°; C4-C6-C7-C8 -85°; C9-C10-N11-O12 -173°	11.72

**C=C[C@H](S/C=C\CC(=O)O)c1ccc(N)cc1**

conformer	shape	energy above the lowest (kJ/mol)
1	C1-C2-C3-S4 -114°; C2-C3-S4-C5 61°; C3-S4-C5-C6 154°; C5-C6-C7-C8 -153°; C6-C7-C8-O9 -6°	0.00
2	C1-C2-C3-S4 -115°; C2-C3-S4-C5 59°; C3-S4-C5-C6 -163°; C5-C6-C7-C8 157°; C6-C7-C8-O9 6°	2.07
3	C1-C2-C3-S4 -114°; C2-C3-S4-C5 61°; C3-S4-C5-C6 147°; C5-C6-C7-C8 116°; C6-C7-C8-O9 5°	3.74
4	C1-C2-C3-S4 -110°; C2-C3-S4-C5 -173°; C3-S4-C5-C6 -160°; C5-C6-C7-C8 -141°; C6-C7-C8-O9 -12°	5.90

**CP(C)c1ccc2c(OC(F)(F)F)cccc2c1**

conformer	shape	energy above the lowest (kJ/mol)
1	C1-P2-C4-C5 -52°; C7-C8-O9-C10 -104°; C8-O9-C10-F11 -67°	0.00
2	C1-P2-C4-C5 -70°; C7-C8-O9-C10 -103°; C8-O9-C10-F11 55°	0.30
3	C1-P2-C4-C5 -50°; C7-C8-O9-C10 -180°; C8-O9-C10-F11 -61°	1.42
4	C1-P2-C4-C5 32°; C7-C8-O9-C10 -104°; C8-O9-C10-F11 174°	3.57

**C[C@H](N)c1[nH]cc(O[C@H](c2ccsn2)[C@@H](O)OC2CCCC2)c1Cl**

conformer	shape	energy above the lowest (kJ/mol)
1	C1-C2-N3-H29 48°; C1-C2-C4-N5 91°; C6-C7-O8-C9 -69°; C7-O8-C9-C10 -90°; O8-C9-C10-C11 -37°	0.00
2	C1-C2-N3-H29 50°; C1-C2-C4-N5 90°; C6-C7-O8-C9 103°; C7-O8-C9-C10 -68°; O8-C9-C10-C11 -67°	5.90
3	C1-C2-N3-H29 -39°; C1-C2-C4-N5 135°; C6-C7-O8-C9 0°; C7-O8-C9-C10 -70°; O8-C9-C10-C11 133°; hydrogen bond O16-H···N14 2.06 Å	8.28
4	C1-C2-N3-H29 -180°; C1-C2-C4-N5 -119°; C6-C7-O8-C9 1°; C7-O8-C9-C10 -70°; O8-C9-C10-C11 -40°	10.88
5	C1-C2-N3-H29 179°; C1-C2-C4-N5 -115°; C6-C7-O8-C9 -107°; C7-O8-C9-C10 -162°; O8-C9-C10-C11 96°; hydrogen bond O16-H···N14 1.97 Å	15.93

**C[C@H](N)c1[nH]cc(O[C@@H](c2ccsn2)[C@H](O)OC2CCCC2)c1Cl**

conformer	shape	energy above the lowest (kJ/mol)
1	C1-C2-N3-H29 -61°; C1-C2-C4-N5 -112°; C6-C7-O8-C9 -103°; C7-O8-C9-C10 77°; O8-C9-C10-C11 37°	0.00
2	C1-C2-N3-H29 47°; C1-C2-C4-N5 94°; C6-C7-O8-C9 -105°; C7-O8-C9-C10 78°; O8-C9-C10-C11 40°	1.75
3	C1-C2-N3-H29 -66°; C1-C2-C4-N5 -115°; C6-C7-O8-C9 -106°; C7-O8-C9-C10 60°; O8-C9-C10-C11 -110°; hydrogen bond O16-H···N14 2.01 Å	8.42
4	C1-C2-N3-H29 -68°; C1-C2-C4-N5 25°; C6-C7-O8-C9 -124°; C7-O8-C9-C10 -98°; O8-C9-C10-C11 -32°; hydrogen bond O16-H···N14 1.98 Å	12.56
5	C1-C2-N3-H29 -39°; C1-C2-C4-N5 132°; C6-C7-O8-C9 -2°; C7-O8-C9-C10 71°; O8-C9-C10-C11 44°	14.15

**CC(C)[C@H]1CC[C@H](/C=N\O)CC[C@H]1C(=O)Cc1ncns1**

conformer	shape	energy above the lowest (kJ/mol)
1	C1-C2-C4-C5 78°; C6-C7-C8-N9 153°; C8-N9-O10-H36 -178°; C12-C13-C14-O15 68°; C13-C14-C16-C17 -64°	0.00
2	C1-C2-C4-C5 59°; C6-C7-C8-N9 154°; C8-N9-O10-H36 -176°; C12-C13-C14-O15 120°; C13-C14-C16-C17 -49°	0.17
3	C1-C2-C4-C5 60°; C6-C7-C8-N9 154°; C8-N9-O10-H36 -178°; C12-C13-C14-O15 20°; C13-C14-C16-C17 -112°	6.03
4	C1-C2-C4-C5 -171°; C6-C7-C8-N9 79°; C8-N9-O10-H36 178°; C12-C13-C14-O15 3°; C13-C14-C16-C17 145°	7.51
5	C1-C2-C4-C5 -45°; C6-C7-C8-N9 156°; C8-N9-O10-H36 -177°; C12-C13-C14-O15 86°; C13-C14-C16-C17 -71°	9.08